Proton affinities, computed (isolated molecules, 298.15 K, ±0.5 kcal/mol)

COCc1nnns1

| ion formed | atom | proton affinity (kcal/mol) |
| --- | --- | --- |
| COCc1[nH+]nns1 | N | 205.0 |
| COCc1n[nH+]ns1 | N | 204.0 |
| COCc1nn[nH+]s1 | N | 197.3 |
| C[OH+]Cc1nnns1 | O | 187.4 |

COCn1ccnc1

| ion formed | atom | proton affinity (kcal/mol) |
| --- | --- | --- |
| COCn1cc[nH+]c1 | N | 229.5 |
| C[OH+]Cn1ccnc1 | O | 183.9 |

CON=Cc1ccco1

| ion formed | atom | proton affinity (kcal/mol) |
| --- | --- | --- |
| CO[NH+]=Cc1ccco1 | N | 212.9 |
| C[OH+]N=Cc1ccco1 | O | 192.9 |

CON=Cn1ccnc1

| ion formed | atom | proton affinity (kcal/mol) |
| --- | --- | --- |
| CON=Cn1cc[nH+]c1 | N | 226.5 |
| C[OH+]N=Cn1ccnc1 | O | 181.8 |